Isomers (calculated, gas phase, 298.15 K)

**C8H16N2 (±0.009 eV)**

isomer: enthalpy above the lowest of these (eV)
NC[C@H]1CC[C@@H]2NCC[C@H]12: 0.000
NC[C@H]1CC[C@H]2NCC[C@H]12: 0.448
NC[C@H]1CC[C@@H]2NCC[C@@H]12: 0.508
NC[C@H]1CC[C@H]2NCC[C@@H]12: 0.024

**C5H4BrNO (±0.016 eV)**

C#C[C@](O)(C#N)CBr: 2.663
N#CCC(=C=O)CBr: 1.383
C#C[C@H]1C(=O)N[C@@H]1Br: 2.288
N#CCC(=O)/C=C/Br: 1.238
N#C/C=C/C(=O)CBr: 1.193
Oc1cc(Br)ccn1: 0.000
O=c1ccn(Br)cc1: 1.614
O=c1cc(Br)cc[nH]1: 0.028

**C10H11FO3 (±0.03 eV)**

COC(=O)[C@H](O)Cc1ccc(F)cc1: 0.527
CC(=O)O[C@H](O)Cc1ccc(F)cc1: 0.087
O=C(O)C[C@H](O)Cc1ccc(F)cc1: 0.000
CC(=O)C(O)(O)Cc1ccc(F)cc1: 0.467
COC(=O)C[C@H](O)c1ccc(F)cc1: 0.499

**C7H12O4S (±0.01 eV)**

CS(=O)(=O)[C@H]1C[C@@H](O)CCC1=O: 0.000
CS(=O)(=O)[C@H]1C[C@H](O)CCC1=O: 0.036

**C17H31NO (±0.013 eV)**

O[C@H]1CCCC[C@H](CC[C@]23CCCC[C@@H]2CCC3)N1: 0.050
O[C@H]1CCCC[C@H](CC[C@@]23CCCC[C@@H]2CCC3)N1: 0.000
O[C@H]1CCCC[C@H](CC[C@@]23CCCC[C@H]2CCC3)N1: 0.058
O[C@H]1CCCC[C@H](CC[C@]23CCCC[C@H]2CCC3)N1: 0.033

**C7H12O3S (±0.009 eV)**

CS(=O)(=O)[C@H]1CC[C@H](C=O)C1: 0.000
CS(=O)(=O)[C@H]1CC[C@@H](C=O)C1: 0.014

**C13H23N3OS (±0.012 eV)**

COC[C@H]1CCS[C@H]2CN(C#N)CN[C@H](C)C[C@@H]12: 0.112
COC[C@H]1CCS[C@H]2CN(C#N)CN[C@@H](C)C[C@H]12: 0.124
COC[C@H]1CCS[C@H]2CN(C#N)CN[C@H](C)C[C@H]12: 0.086
COC[C@H]1CCS[C@H]2CN(C#N)CN[C@@H](C)C[C@@H]12: 0.000

**C7H14O2 (±0.018 eV)**

COCC[C@H](C)CC=O: 0.000
CCC/C=C/COOC: 2.838
OC[C@H](O)CC1CCC1: 0.250
CCCO[C@H]1C[C@@H]1OC: 1.248